**Reaction thermochemistry (computed, gas phase, 298.15 K, machine-learned potential, ±0.02 eV)**

{"reaction": "C#CCSSCC(C)Cl + hydrogen chloride (Cl) ⇌ C#CCSSCCC + chlorine (ClCl)", "type": "reverse of the chlorination of a saturated carbon", "reaction_enthalpy_ev": 1.332}
{"reaction": "C=CCSSCCC ⇌ C#CCSSCCC + hydrogen ([H][H])", "type": "reverse of the hydrogenation of the C#C bond to C=C", "reaction_enthalpy_ev": 1.843}
{"reaction": "acetylene (C#C) + CCCSSCC ⇌ C#CCSSCCC + methane (C)", "type": "reverse of the exchange of groups with methane", "reaction_enthalpy_ev": -0.213}
{"reaction": "C#CCS + CCCS ⇌ C#CCSSCCC + hydrogen ([H][H])", "type": "reverse of the cleavage of the disulfide with hydrogen", "reaction_enthalpy_ev": 0.148}
{"reaction": "C#CCSSC(Cl)CC + hydrogen chloride (Cl) ⇌ C#CCSSCCC + chlorine (ClCl)", "type": "reverse of the chlorination of a saturated carbon", "reaction_enthalpy_ev": 1.262}
{"reaction": "C#CCSSCOCCl + hydrogen chloride (Cl) ⇌ C#CCSSCOC + chlorine (ClCl)", "type": "reverse of the chlorination of a saturated carbon", "reaction_enthalpy_ev": 1.377}
{"reaction": "propyne (C#CC) + COCSSC ⇌ C#CCSSCOC + methane (C)", "type": "reverse of the exchange of groups with methane", "reaction_enthalpy_ev": -0.046}
{"reaction": "acetylene (C#C) + CCSSCOC ⇌ C#CCSSCOC + methane (C)", "type": "reverse of the exchange of groups with methane", "reaction_enthalpy_ev": -0.207}
{"reaction": "C#CC(Cl)SSCOC + hydrogen chloride (Cl) ⇌ C#CCSSCOC + chlorine (ClCl)", "type": "reverse of the chlorination of a saturated carbon", "reaction_enthalpy_ev": 1.089}
{"reaction": "C#CCS + COCS ⇌ C#CCSSCOC + hydrogen ([H][H])", "type": "reverse of the cleavage of the disulfide with hydrogen", "reaction_enthalpy_ev": 0.154}
{"reaction": "C=CCSSCOC ⇌ C#CCSSCOC + hydrogen ([H][H])", "type": "reverse of the hydrogenation of the C#C bond to C=C", "reaction_enthalpy_ev": 1.805}
{"reaction": "C=CCSSC + ethane (CC) ⇌ C=C(C)CSSC + methane (C)", "type": "reverse of the exchange of groups with methane", "reaction_enthalpy_ev": -0.294}
{"reaction": "CSSCC(C)C ⇌ C=C(C)CSSC + hydrogen ([H][H])", "type": "reverse of the hydrogenation of the C=C bond", "reaction_enthalpy_ev": 1.194}
{"reaction": "CSSCC(C)CBr ⇌ C=C(C)CSSC + hydrogen bromide (Br)", "type": "reverse of the addition of hydrogen bromide to the C=C bond", "reaction_enthalpy_ev": 0.629}
{"reaction": "CSSCC(C)CO ⇌ C=C(C)CSSC + water (O)", "type": "reverse of the addition of water to the C=C bond", "reaction_enthalpy_ev": 0.260}
{"reaction": "CSSCC(C)(C)O ⇌ C=C(C)CSSC + water (O)", "type": "reverse of the addition of water to the C=C bond", "reaction_enthalpy_ev": 0.543}
{"reaction": "CSSCC(C)(C)Cl ⇌ C=C(C)CSSC + hydrogen chloride (Cl)", "type": "reverse of the addition of hydrogen chloride to the C=C bond", "reaction_enthalpy_ev": 0.693}
{"reaction": "C=C(C)CSSCCl + hydrogen chloride (Cl) ⇌ C=C(C)CSSC + chlorine (ClCl)", "type": "reverse of the chlorination of a saturated carbon", "reaction_enthalpy_ev": 1.164}
{"reaction": "propene (C=CC) + CCSSC ⇌ C=C(C)CSSC + methane (C)", "type": "reverse of the exchange of groups with methane", "reaction_enthalpy_ev": -0.300}
{"reaction": "C=CCC(Cl)SSC + hydrogen chloride (Cl) ⇌ C=CCCSSC + chlorine (ClCl)", "type": "reverse of the chlorination of a saturated carbon", "reaction_enthalpy_ev": 1.269}
{"reaction": "CSSCCC(C)Cl ⇌ C=CCCSSC + hydrogen chloride (Cl)", "type": "reverse of the addition of hydrogen chloride to the C=C bond", "reaction_enthalpy_ev": 0.801}
{"reaction": "C=CC(Cl)CSSC + hydrogen chloride (Cl) ⇌ C=CCCSSC + chlorine (ClCl)", "type": "reverse of the chlorination of a saturated carbon", "reaction_enthalpy_ev": 1.276}
{"reaction": "propene (C=CC) + CCSSC ⇌ C=CCCSSC + methane (C)", "type": "reverse of the exchange of groups with methane", "reaction_enthalpy_ev": -0.104}
{"reaction": "CSSCCC(Br)CBr ⇌ C=CCCSSC + bromine (BrBr)", "type": "reverse of the addition of bromine to the C=C bond", "reaction_enthalpy_ev": 1.297}
{"reaction": "CCCCSSC ⇌ C=CCCSSC + hydrogen ([H][H])", "type": "reverse of the hydrogenation of the C=C bond", "reaction_enthalpy_ev": 1.312}
{"reaction": "CSSCCCCBr ⇌ C=CCCSSC + hydrogen bromide (Br)", "type": "reverse of the addition of hydrogen bromide to the C=C bond", "reaction_enthalpy_ev": 0.762}
{"reaction": "CSSCCC(C)Br ⇌ C=CCCSSC + hydrogen bromide (Br)", "type": "reverse of the addition of hydrogen bromide to the C=C bond", "reaction_enthalpy_ev": 0.884}
{"reaction": "CCCCSSCOc1ccccc1 ⇌ C=CCCSSCOc1ccccc1 + hydrogen ([H][H])", "type": "reverse of the hydrogenation of the C=C bond", "reaction_enthalpy_ev": 1.331}
{"reaction": "1-butene (C=CCC) + CSSCOc1ccccc1 ⇌ C=CCCSSCOc1ccccc1 + methane (C)", "type": "reverse of the exchange of groups with methane", "reaction_enthalpy_ev": -0.186}
{"reaction": "C=CCC(Cl)SSCOc1ccccc1 + hydrogen chloride (Cl) ⇌ C=CCCSSCOc1ccccc1 + chlorine (ClCl)", "type": "reverse of the chlorination of a saturated carbon", "reaction_enthalpy_ev": 1.215}
{"reaction": "C=CCCSSCOc1ccccc1Cl + hydrogen chloride (Cl) ⇌ C=CCCSSCOc1ccccc1 + chlorine (ClCl)", "type": "reverse of the chlorination of the aromatic ring", "reaction_enthalpy_ev": 1.189}
{"reaction": "C1=CCC(CCSSCOc2ccccc2)CC1 ⇌ C=CCCSSCOc1ccccc1 + 1,3-butadiene (C=CC=C)", "type": "reverse of the Diels-Alder reaction with 1,3-butadiene", "reaction_enthalpy_ev": 1.671}
{"reaction": "CC(Cl)CCSSCOc1ccccc1 ⇌ C=CCCSSCOc1ccccc1 + hydrogen chloride (Cl)", "type": "reverse of the addition of hydrogen chloride to the C=C bond", "reaction_enthalpy_ev": 0.794}
{"reaction": "propene (C=CC) + CCSSCOc1ccccc1 ⇌ C=CCCSSCOc1ccccc1 + methane (C)", "type": "reverse of the exchange of groups with methane", "reaction_enthalpy_ev": -0.094}
{"reaction": "C=CCCSSCOc1ccc([N+](=O)[O-])cc1 + water (O) ⇌ C=CCCSSCOc1ccccc1 + nitric acid (O[N+](=O)[O-])", "type": "reverse of the nitration of the aromatic ring with nitric acid", "reaction_enthalpy_ev": 1.307}
{"reaction": "CC(O)CSSCC(F)(F)F ⇌ C=CCSSCC(F)(F)F + water (O)", "type": "reverse of the addition of water to the C=C bond", "reaction_enthalpy_ev": 0.553}
{"reaction": "FC(F)(F)CSSCCCCl ⇌ C=CCSSCC(F)(F)F + hydrogen chloride (Cl)", "type": "reverse of the addition of hydrogen chloride to the C=C bond", "reaction_enthalpy_ev": 0.633}
{"reaction": "CCCSSCC(F)(F)F ⇌ C=CCSSCC(F)(F)F + hydrogen ([H][H])", "type": "reverse of the hydrogenation of the C=C bond", "reaction_enthalpy_ev": 1.301}
{"reaction": "FC(F)(F)CSSCCCBr ⇌ C=CCSSCC(F)(F)F + hydrogen bromide (Br)", "type": "reverse of the addition of hydrogen bromide to the C=C bond", "reaction_enthalpy_ev": 0.694}
{"reaction": "FC(F)(F)CSSCC(Br)CBr ⇌ C=CCSSCC(F)(F)F + bromine (BrBr)", "type": "reverse of the addition of bromine to the C=C bond", "reaction_enthalpy_ev": 1.193}
{"reaction": "OCCCSSCC(F)(F)F ⇌ C=CCSSCC(F)(F)F + water (O)", "type": "reverse of the addition of water to the C=C bond", "reaction_enthalpy_ev": 0.361}
{"reaction": "C=CCSSC(Cl)C(F)(F)F + hydrogen chloride (Cl) ⇌ C=CCSSCC(F)(F)F + chlorine (ClCl)", "type": "reverse of the chlorination of a saturated carbon", "reaction_enthalpy_ev": 0.989}
{"reaction": "CC(Cl)CSSCC(F)(F)F ⇌ C=CCSSCC(F)(F)F + hydrogen chloride (Cl)", "type": "reverse of the addition of hydrogen chloride to the C=C bond", "reaction_enthalpy_ev": 0.666}